Calculated bonds broken and formed (isolated molecules, 298.15 K, bond dissociation enthalpies in kJ/mol, ±2 kJ/mol)

COC1CCN(CN)C1 + N -> COC1CCN(N)C1 + CN; broken N-C in COC1CCN(CN)C1 312, N-H in N 449; formed N-N in COC1CCN(N)C1 257, C-H in CN 388; ΔH 761 - 645 = 116 kJ/mol

CC(=O)NN1CCCC1 + N -> NN1CCCC1 + CC(N)=O; broken N-N in CC(=O)NN1CCCC1 288, N-H in N 449; formed N-N in NN1CCCC1 253, N-H in CC(N)=O 467; ΔH 737 - 720 = 17 kJ/mol

COCC(C)=O + N -> CON + CC(C)=O; broken O-C in COCC(C)=O 328, N-H in N 449; formed O-N in CON 231, C-H in CC(C)=O 403; ΔH 777 - 634 = 143 kJ/mol

C=CC(C=O)CF + OO -> OCF + C=CC(O)C=O; broken C-C in C=CC(C=O)CF 294, O-O in OO 210; formed C-O in OCF 432, C-O in C=CC(O)C=O 319; ΔH 504 - 751 = -247 kJ/mol